Computed bond dissociation enthalpies (gas phase, 298.15 K, some bonds left out, machine-learned potential, ±1.9 kJ/mol)

**Sc1nc(C2CC2)cs1**

bond  radicals formed                             bond dissociation enthalpy (kJ/mol)
C-S   [SH] (sulfanyl radical) + [c]1nc(C2CC2)cs1  355
C-C   Sc1n[c]cs1 + [CH]1CC1                       483
S-H   [S]c1nc(C2CC2)cs1 + [H] (hydrogen atom)     319
C-H   Sc1nc([C]2CC2)cs1 + [H] (hydrogen atom)     411
C-H   Sc1nc(C2[CH]C2)cs1 + [H] (hydrogen atom)    454
C-H   Sc1nc(C2CC2)[c]s1 + [H] (hydrogen atom)     495

**NC(=O)CN=CCC=O**

bond  radicals formed                            bond dissociation enthalpy (kJ/mol)
C-N   [NH2] (amino radical) + O=[C]CN=CCC=O      426
C-C   N[C]=O + [CH2]N=CCC=O                      322
C-N   [CH2]C(N)=O + [N]=CCC=O                    309
C-C   [CH]=NCC(N)=O + [CH2]C=O                   349
C-C   [CH2]C=NCC(N)=O + [CH]=O (formyl radical)  296
N-H   [NH]C(=O)CN=CCC=O + [H] (hydrogen atom)    485
C-H   NC(=O)[CH]N=CCC=O + [H] (hydrogen atom)    352
C-H   NC(=O)CN=[C]CC=O + [H] (hydrogen atom)     410
C-H   NC(=O)CN=C[CH]C=O + [H] (hydrogen atom)    353
C-H   NC(=O)CN=CC[C]=O + [H] (hydrogen atom)     375

**C=CCC(=O)Br**

bond  radicals formed                        bond dissociation enthalpy (kJ/mol)
C-C   [CH]=C (vinyl radical) + [CH2]C(=O)Br  401
C-Br  C=CC[C]=O + [Br] (bromine atom)        290
C-H   [CH]=CCC(=O)Br + [H] (hydrogen atom)   469
C-H   C=[C]CC(=O)Br + [H] (hydrogen atom)    459
C-H   C=C[CH]C(=O)Br + [H] (hydrogen atom)   340

**Nc1ccc(O)o1**

bond  radicals formed                       bond dissociation enthalpy (kJ/mol)
C-O   Nc1cc[c]o1 + [OH] (hydroxyl radical)  490
N-H   [NH]c1ccc(O)o1 + [H] (hydrogen atom)  310
C-H   Nc1[c]cc(O)o1 + [H] (hydrogen atom)   499
C-H   Nc1c[c]c(O)o1 + [H] (hydrogen atom)   494
O-H   Nc1ccc([O])o1 + [H] (hydrogen atom)   245